Conformers, calculated (gas phase, atoms numbered as in the SMILES, hydrogens last, ±0.4 kJ/mol)

CC(=O)N/C=N\CC1CC1:

conformer,shape,relative energy (kJ/mol)
1,C1-C2-N4-C5 178°; C2-N4-C5-N6 179°; C5-N6-C7-C8 -179°; N6-C7-C8-C9 -35°,0.00
2,C1-C2-N4-C5 0°; C2-N4-C5-N6 -180°; C5-N6-C7-C8 180°; N6-C7-C8-C9 -36°,1.85
3,C1-C2-N4-C5 -179°; C2-N4-C5-N6 -179°; C5-N6-C7-C8 180°; N6-C7-C8-C9 84°,3.09
4,C1-C2-N4-C5 173°; C2-N4-C5-N6 177°; C5-N6-C7-C8 93°; N6-C7-C8-C9 -34°,3.82
5,C1-C2-N4-C5 -1°; C2-N4-C5-N6 -179°; C5-N6-C7-C8 180°; N6-C7-C8-C9 85°,4.48

CC(=O)N/C=N\CC=O:

conformer,shape,relative energy (kJ/mol)
1,C1-C2-N4-C5 175°; C2-N4-C5-N6 177°; C5-N6-C7-C8 74°; N6-C7-C8-O9 -99°; hydrogen bond N4-H···O9 2.08 Å,0.00
2,C1-C2-N4-C5 178°; C2-N4-C5-N6 179°; C5-N6-C7-C8 177°; N6-C7-C8-O9 -170°,6.69
3,C1-C2-N4-C5 0°; C2-N4-C5-N6 180°; C5-N6-C7-C8 -178°; N6-C7-C8-O9 176°,9.76
4,C1-C2-N4-C5 -3°; C2-N4-C5-N6 174°; C5-N6-C7-C8 75°; N6-C7-C8-O9 -100°; hydrogen bond N4-H···O9 2.17 Å,10.07

CC(=O)N/C=N\CCCl:

conformer,shape,relative energy (kJ/mol)
1,C1-C2-N4-C5 169°; C2-N4-C5-N6 176°; C5-N6-C7-C8 101°; N6-C7-C8-Cl9 -74°,0.00
2,C1-C2-N4-C5 -178°; C2-N4-C5-N6 180°; C5-N6-C7-C8 179°; N6-C7-C8-Cl9 179°,0.51
3,C1-C2-N4-C5 -173°; C2-N4-C5-N6 -175°; C5-N6-C7-C8 -101°; N6-C7-C8-Cl9 74°,0.56
4,C1-C2-N4-C5 0°; C2-N4-C5-N6 180°; C5-N6-C7-C8 180°; N6-C7-C8-Cl9 -180°,3.77
5,C1-C2-N4-C5 5°; C2-N4-C5-N6 -175°; C5-N6-C7-C8 -102°; N6-C7-C8-Cl9 71°,5.46

CC(=O)N/C=N\CN(C)C:

conformer,shape,relative energy (kJ/mol)
1,C1-C2-N4-C5 -177°; C2-N4-C5-N6 -179°; C5-N6-C7-N8 -47°; N6-C7-N8-C9 -63°; hydrogen bond N4-H···N8 1.98 Å,0.00
2,C1-C2-N4-C5 5°; C2-N4-C5-N6 -176°; C5-N6-C7-N8 -49°; N6-C7-N8-C9 -63°; hydrogen bond N4-H···N8 2.01 Å,5.85
3,C1-C2-N4-C5 -180°; C2-N4-C5-N6 180°; C5-N6-C7-N8 180°; N6-C7-N8-C9 -62°,10.99
4,C1-C2-N4-C5 -177°; C2-N4-C5-N6 -178°; C5-N6-C7-N8 175°; N6-C7-N8-C9 -175°,16.86
5,C1-C2-N4-C5 -179°; C2-N4-C5-N6 180°; C5-N6-C7-N8 107°; N6-C7-N8-C9 60°,19.21